## Dissociation curves, computed (gas phase, molecules kept rigid in the shapes that they have in contact, zero with the same shapes far apart, machine-learned potential, ±0.1 kcal/mol)

### CCCC(F)F and CC(C)=O, F···C

distance (Å): interaction energy (kcal/mol)
2.52: -2.8
2.72: -5.1
2.92: -5.6
3.12: -5.3
3.32: -4.7
3.62: -3.8
3.92: -2.9
4.42: -1.9
4.92: -1.2
5.92: -0.6
6.92: -0.3
8.92: -0.1

### C1=COCC1 and C1CO1, C···O

2.81: -1.7
3.01: -4.1
3.21: -4.7
3.41: -4.4
3.61: -3.8
3.91: -2.9
4.21: -2.1
4.71: -1.3
5.21: -0.8
6.21: -0.3
7.21: -0.2
9.21: -0.1

### NCS(=O)(=O)O and CC(=O)O, O···H

1.42: -3.7
1.62: -10.4
1.82: -11.8
2.02: -11.1
2.22: -9.6
2.52: -7.4
2.82: -5.6
3.32: -3.5
3.82: -2.3
4.82: -1.2
5.82: -0.6
7.82: -0.3

### CO[C@@H](O)CS and CC#N, O···C

2.85: -3.1
3.05: -4.7
3.25: -5.1
3.45: -4.9
3.65: -4.4
3.95: -3.5
4.25: -2.8
4.75: -1.8
5.25: -1.2
6.25: -0.6
7.25: -0.4
9.25: -0.1